Computed electron affinities of radicals (isolated molecules, 298.15 K, machine-learned potential, ±2 kJ/mol):

radical: anion; electron affinity (kJ/mol)
C#Cc1cc(C([CH2])=O)no1: C#Cc1cc(C([CH2-])=O)no1; 226
[C]#Cc1cc(C#C)on1: [C-]#Cc1cc(C#C)on1; 359
[C]#Cc1cc(-c2ccccc2)no1: [C-]#Cc1cc(-c2ccccc2)no1; 361
[C]#Cc1cc(C#C)no1: [C-]#Cc1cc(C#C)no1; 372
[C]#Cc1cc(C(=O)OC)no1: [C-]#Cc1cc(C(=O)OC)no1; 374
[C]#Cc1cc(C(C)=O)no1: [C-]#Cc1cc(C(C)=O)no1; 377
C#Cc1cc(C([O])=O)no1: C#Cc1cc(C(=O)[O-])no1; 391
[C]#Cc1cc(C#N)on1: [C-]#Cc1cc(C#N)on1; 391
[C]#Cc1cc(C(F)(F)F)no1: [C-]#Cc1cc(C(F)(F)F)no1; 395
[C]#Cc1cc(C(=O)O)no1: [C-]#Cc1cc(C(=O)O)no1; 400